# Calculated conformers (isolated molecules, atoms numbered as in the SMILES, hydrogens last, ±0.4 kJ/mol)

## C1C[C@@H](C[C@@H]2SCC[C@@H]3COCO[C@@H]32)CO1

conformer: shape | ΔE (kJ/mol)
1: C2-C3-C4-C5 -60°; C3-C4-C5-S6 -62°; C4 on C5 equatorial; C10 on C9 equatorial; O13 on C14 axial; C8 on C9 axial; C5 on C14 equatorial | 0.0
2: C2-C3-C4-C5 174°; C3-C4-C5-S6 -178°; C4 on C5 equatorial; C10 on C9 equatorial; O13 on C14 axial; C8 on C9 axial; C5 on C14 equatorial | 0.6
3: C2-C3-C4-C5 -89°; C3-C4-C5-S6 -176°; C4 on C5 equatorial; C10 on C9 equatorial; O13 on C14 axial; C8 on C9 axial; C5 on C14 equatorial | 5.3
4: C2-C3-C4-C5 -171°; C3-C4-C5-S6 -76°; C4 on C5 equatorial; C10 on C9 equatorial; O13 on C14 axial; C8 on C9 axial; C5 on C14 equatorial | 5.3
5: C2-C3-C4-C5 -66°; C3-C4-C5-S6 72°; C4 on C5 equatorial; C10 on C9 equatorial; O13 on C14 axial; C8 on C9 axial; C5 on C14 equatorial | 10.0

## C1C[C@@H](C[C@@H]2SCC[C@@H]3COCO[C@H]32)CO1

1: C2-C3-C4-C5 -59°; C3-C4-C5-S6 -62°; C4 on C5 equatorial; C10 on C9 equatorial; O13 on C14 equatorial; C8 on C9 equatorial; C5 on C14 equatorial | 0.0
2: C2-C3-C4-C5 -162°; C3-C4-C5-S6 67°; C4 on C5 equatorial; C10 on C9 equatorial; O13 on C14 equatorial; C8 on C9 equatorial; C5 on C14 equatorial | 4.7
3: C2-C3-C4-C5 -169°; C3-C4-C5-S6 -75°; C4 on C5 equatorial; C10 on C9 equatorial; O13 on C14 equatorial; C8 on C9 equatorial; C5 on C14 equatorial | 5.0
4: C2-C3-C4-C5 -70°; C3-C4-C5-S6 76°; C4 on C5 equatorial; C10 on C9 equatorial; O13 on C14 equatorial; C8 on C9 equatorial; C5 on C14 equatorial | 5.6
5: C2-C3-C4-C5 169°; C3-C4-C5-S6 -163°; C4 on C5 equatorial; C10 on C9 equatorial; O13 on C14 equatorial; C8 on C9 equatorial; C5 on C14 equatorial | 6.6

## C1C[C@@H](C[C@H]2SCC[C@@H]3COCO[C@@H]32)CO1

1: C2-C3-C4-C5 -81°; C3-C4-C5-S6 69°; C4 on C5 axial; C10 on C9 equatorial; O13 on C14 axial; C8 on C9 axial; C5 on C14 equatorial | 0.0
2: C2-C3-C4-C5 176°; C3-C4-C5-S6 65° | 3.3
3: C2-C3-C4-C5 -66°; C3-C4-C5-S6 177° | 3.9
4: C2-C3-C4-C5 -67°; C3-C4-C5-S6 180° | 7.0
5: C2-C3-C4-C5 -93°; C3-C4-C5-S6 67° | 11.0

## C=CCC(=O)[C@@H](O)c1ccc(C(F)(F)F)cc1

1: C1-C2-C3-C4 122°; C2-C3-C4-O5 111°; C3-C4-C6-O7 177°; C4-C6-O7-H24 -1°; C4-C6-C8-C9 102°; hydrogen bond O7-H···O5 1.96 Å | 0.0
2: C1-C2-C3-C4 120°; C2-C3-C4-O5 107°; C3-C4-C6-O7 176°; C4-C6-O7-H24 -1°; C4-C6-C8-C9 101°; hydrogen bond O7-H···O5 1.96 Å | 0.1
3: C1-C2-C3-C4 117°; C2-C3-C4-O5 94°; C3-C4-C6-O7 173°; C4-C6-O7-H24 1°; C4-C6-C8-C9 102°; hydrogen bond O7-H···O5 1.97 Å | 0.4
4: C1-C2-C3-C4 130°; C2-C3-C4-O5 23°; C3-C4-C6-O7 -177°; C4-C6-O7-H24 -6°; C4-C6-C8-C9 -79°; hydrogen bond O7-H···O5 1.96 Å | 0.7
5: C1-C2-C3-C4 130°; C2-C3-C4-O5 22°; C3-C4-C6-O7 -177°; C4-C6-O7-H24 -6°; C4-C6-C8-C9 99°; hydrogen bond O7-H···O5 1.96 Å | 0.7